Geometry, computed (gas phase, Å, at the energy minimum)

20
C7H8N2O3
C -1.857 -1.085 -1.158
O 2.058 0.847 1.040
H 1.519 3.629 1.541
N -0.158 1.292 0.921
C 0.272 -0.742 -0.442
C -0.522 0.237 0.083
O -0.964 -3.353 -2.562
N -0.561 -1.557 -1.208
O 1.115 -2.926 -1.804
C 1.115 1.551 1.345
C 1.262 2.792 2.190
C -0.199 -2.683 -1.922
H 1.283 -3.719 -2.324
H -0.889 1.915 1.212
H 0.354 3.041 2.736
H -2.728 0.623 -0.129
H 2.080 2.640 2.887
H 1.320 -0.932 -0.345
C -1.866 0.023 -0.368
H -2.636 -1.593 -1.694
SMILES: CC(=O)Nc1ccn(C(=O)O)c1

20
C6H8N4O2
N -0.490 0.921 0.009
H 0.480 -2.152 0.745
H 1.130 0.747 -1.819
H 3.878 -0.654 -2.496
H -1.467 -1.081 2.389
H -4.178 1.963 3.667
C 1.985 -1.116 -1.661
N -1.232 0.580 1.094
N 1.137 -0.107 -1.289
H 2.855 -1.659 -3.514
O -3.687 2.294 2.913
C 2.858 -0.801 -2.849
H -2.165 2.451 1.063
N -2.858 1.210 2.595
O 2.043 -2.177 -1.074
H 2.541 0.086 -3.393
C -2.138 1.506 1.590
C 0.010 -1.189 0.710
C -0.956 -0.674 1.536
C 0.255 -0.148 -0.217
SMILES: CC(=O)Nc1ccn(/C=N/O)n1

20
C6H8N4O2
N 0.746 -0.204 -0.927
C 0.879 1.656 0.351
N 1.400 0.977 -0.716
H 2.578 0.489 -2.338
O 2.960 3.206 -0.648
H -3.780 -2.569 0.348
O -2.294 -0.751 1.837
H 3.622 3.876 -0.832
N 3.218 2.261 -1.650
C 2.435 1.257 -1.596
H -0.835 -2.047 -0.640
C -2.804 -2.822 0.759
H 1.279 2.604 0.650
H -2.958 -3.286 1.729
H -2.311 -3.524 0.091
C -0.174 -0.241 0.017
N -1.010 -1.349 0.061
H -0.782 1.111 1.689
C -2.026 -1.546 0.959
C -0.144 0.900 0.854
SMILES: CC(=O)Nc1ccn(/C=N\O)n1